Conformers, computed (gas phase, atoms numbered as in the SMILES, hydrogens last, ±0.1 kcal/mol):

**C=C[C@H](c1ccccc1)[S@@](C)=O**

{"conformer": "1", "shape": "C1-C2-C3-C4 -8°; C2-C3-C4-C5 -64°; C2-C3-S10-C11 -169°", "energy_above_the_lowest_kcal_per_mol": 0.00}
{"conformer": "2", "shape": "C1-C2-C3-C4 -149°; C2-C3-C4-C5 123°; C2-C3-S10-C11 -175°", "energy_above_the_lowest_kcal_per_mol": 0.64}
{"conformer": "3", "shape": "C1-C2-C3-C4 -124°; C2-C3-C4-C5 -59°; C2-C3-S10-C11 -65°", "energy_above_the_lowest_kcal_per_mol": 0.76}
{"conformer": "4", "shape": "C1-C2-C3-C4 -141°; C2-C3-C4-C5 163°; C2-C3-S10-C11 69°", "energy_above_the_lowest_kcal_per_mol": 1.00}
{"conformer": "5", "shape": "C1-C2-C3-C4 133°; C2-C3-C4-C5 -26°; C2-C3-S10-C11 80°", "energy_above_the_lowest_kcal_per_mol": 1.90}

**O=C=C(S)Cc1ccncc1**

{"conformer": "1", "shape": "C2-C3-S4-H12 100°; C2-C3-C5-C6 -114°; C3-C5-C6-C7 -106°", "energy_above_the_lowest_kcal_per_mol": 0.00}
{"conformer": "2", "shape": "C2-C3-S4-H12 100°; C2-C3-C5-C6 -112°; C3-C5-C6-C7 -95°", "energy_above_the_lowest_kcal_per_mol": 0.04}
{"conformer": "3", "shape": "C2-C3-S4-H12 -98°; C2-C3-C5-C6 -115°; C3-C5-C6-C7 74°", "energy_above_the_lowest_kcal_per_mol": 0.73}

**COO[C@H]1CCC[C@H]1[N+](=O)[O-]**

{"conformer": "1", "shape": "C1-O2-O3-C4 153°; O2-O3-C4-C5 171°; C7-C8-N9-O10 -146°", "energy_above_the_lowest_kcal_per_mol": 0.00}
{"conformer": "2", "shape": "C1-O2-O3-C4 156°; O2-O3-C4-C5 170°; C7-C8-N9-O10 -157°", "energy_above_the_lowest_kcal_per_mol": 0.93}
{"conformer": "3", "shape": "C1-O2-O3-C4 -152°; O2-O3-C4-C5 -56°; C7-C8-N9-O10 -172°", "energy_above_the_lowest_kcal_per_mol": 1.66}
{"conformer": "4", "shape": "C1-O2-O3-C4 -148°; O2-O3-C4-C5 -53°; C7-C8-N9-O10 -147°", "energy_above_the_lowest_kcal_per_mol": 2.24}

**COO[C@H]1CCC[C@@H]1[N+](=O)[O-]**

{"conformer": "1", "shape": "C1-O2-O3-C4 -109°; O2-O3-C4-C5 -179°; C7-C8-N9-O10 -69°", "energy_above_the_lowest_kcal_per_mol": 0.00}
{"conformer": "2", "shape": "C1-O2-O3-C4 152°; O2-O3-C4-C5 177°; C7-C8-N9-O10 -69°", "energy_above_the_lowest_kcal_per_mol": 0.23}
{"conformer": "3", "shape": "C1-O2-O3-C4 -106°; O2-O3-C4-C5 177°; C7-C8-N9-O10 107°", "energy_above_the_lowest_kcal_per_mol": 0.29}
{"conformer": "4", "shape": "C1-O2-O3-C4 -149°; O2-O3-C4-C5 -55°; C7-C8-N9-O10 -64°", "energy_above_the_lowest_kcal_per_mol": 0.90}
{"conformer": "5", "shape": "C1-O2-O3-C4 -146°; O2-O3-C4-C5 -61°; C7-C8-N9-O10 -53°", "energy_above_the_lowest_kcal_per_mol": 1.02}

**O=C(O)Cc1ccc(C2CC2)cc1**

{"conformer": "1", "shape": "O1-C2-O3-H14 2°; O1-C2-C4-C5 -95°; C2-C4-C5-C6 -98°; C7-C8-C9-C10 146°", "energy_above_the_lowest_kcal_per_mol": 0.00}
{"conformer": "2", "shape": "O1-C2-O3-H14 0°; O1-C2-C4-C5 -1°; C2-C4-C5-C6 91°; C7-C8-C9-C10 -36°", "energy_above_the_lowest_kcal_per_mol": 0.48}
{"conformer": "3", "shape": "O1-C2-O3-H14 -2°; O1-C2-C4-C5 102°; C2-C4-C5-C6 -87°; C7-C8-C9-C10 51°", "energy_above_the_lowest_kcal_per_mol": 1.00}
{"conformer": "4", "shape": "O1-C2-O3-H14 -2°; O1-C2-C4-C5 94°; C2-C4-C5-C6 -81°; C7-C8-C9-C10 -57°", "energy_above_the_lowest_kcal_per_mol": 1.00}
{"conformer": "5", "shape": "O1-C2-O3-H14 0°; O1-C2-C4-C5 0°; C2-C4-C5-C6 -89°; C7-C8-C9-C10 126°", "energy_above_the_lowest_kcal_per_mol": 1.36}

**CC(=O)Nc1ccc(C(=O)O)o1**

{"conformer": "1", "shape": "C1-C2-N4-C5 -178°; C2-N4-C5-C6 -1°; C7-C8-C9-O10 180°; C8-C9-O11-H19 180°", "energy_above_the_lowest_kcal_per_mol": 0.00}
{"conformer": "2", "shape": "C1-C2-N4-C5 179°; C2-N4-C5-C6 1°; C7-C8-C9-O10 0°; C8-C9-O11-H19 180°", "energy_above_the_lowest_kcal_per_mol": 0.35}
{"conformer": "3", "shape": "C1-C2-N4-C5 1°; C2-N4-C5-C6 0°; C7-C8-C9-O10 179°; C8-C9-O11-H19 -180°", "energy_above_the_lowest_kcal_per_mol": 2.96}
{"conformer": "4", "shape": "C1-C2-N4-C5 178°; C2-N4-C5-C6 1°; C7-C8-C9-O10 0°; C8-C9-O11-H19 0°", "energy_above_the_lowest_kcal_per_mol": 3.34}
{"conformer": "5", "shape": "C1-C2-N4-C5 -1°; C2-N4-C5-C6 -180°; C7-C8-C9-O10 0°; C8-C9-O11-H19 -180°", "energy_above_the_lowest_kcal_per_mol": 3.62}